Computed proton affinities (isolated molecules, 298.15 K, machine-learned potential, ±0.03 eV)

COC(=O)CNC(=O)c1ccccc1

| ion formed | atom | proton affinity (eV) |
| --- | --- | --- |
| COC(=O)CNC(=[OH+])c1ccccc1 | O | 9.547 |

COC(C#N)NC(=O)c1ccccc1

| ion formed | atom | proton affinity (eV) |
| --- | --- | --- |
| COC(C#N)NC(=[OH+])c1ccccc1 | O | 8.983 |
| COC(C#[NH+])NC(=O)c1ccccc1 | N | 8.189 |

COC(C=O)NC(=O)c1ccccc1

| ion formed | atom | proton affinity (eV) |
| --- | --- | --- |
| COC(C=O)NC(=[OH+])c1ccccc1 | O | 9.208 |

COC(CO)NC(=O)c1ccccc1

| ion formed | atom | proton affinity (eV) |
| --- | --- | --- |
| COC(CO)NC(=[OH+])c1ccccc1 | O | 9.412 |

COC(F)NC(=O)c1ccccc1

| ion formed | atom | proton affinity (eV) |
| --- | --- | --- |
| COC(F)NC(=[OH+])c1ccccc1 | O | 9.304 |

COC(NC(=O)c1ccccc1)C(C)=O

| ion formed | atom | proton affinity (eV) |
| --- | --- | --- |
| COC(NC(=[OH+])c1ccccc1)C(C)=O | O | 9.342 |

COC(NC(=O)c1ccccc1)N(C)C

| ion formed | atom | proton affinity (eV) |
| --- | --- | --- |
| COC(NC(=O)c1ccccc1)[NH+](C)C | N | 10.190 |
| COC(NC(=[OH+])c1ccccc1)N(C)C | O | 9.713 |

COC(NC(=O)c1ccccc1)SC

| ion formed | atom | proton affinity (eV) |
| --- | --- | --- |
| COC(NC(=[OH+])c1ccccc1)SC | O | 9.573 |
| COC(NC(=O)c1ccccc1)[SH+]C | S | 9.123 |